Calculated positions (pm) and forces (nN, ±0.014), one bond to hydrogen stretched or pressed. Atoms in the order of the SMILES, hydrogens last

molecule,bond,relaxed length (pm),length (pm),"force on H, away from its neighbour (nN)",energy above the relaxed shape (zJ)
CC(=O)N[C@H]1CCC=C[C@H]1P(C)C,C13–H31,109.0,130.8,-6.344,85
C#CC[C@H](F)CC(=C)C,C8–H16,108.2,129.7,-6.661,88
COC(CO)(CC(C)(C)C)OC,C4–H16,108.6,95.5,10.510,60
Nc1ccc(S)[nH]1,N1–H8,101.1,111.1,-5.098,29

CC(=O)N[C@H]1CCC=C[C@H]1P(C)C

atom x y z Fx Fy Fz
C1 -237.8 140.0 239.7 -0.055 -0.033 -0.028
C2 -152.1 21.6 202.2 0.036 -0.065 0.048
O3 -123.7 -65.8 282.7 -0.020 0.063 -0.047
N4 -109.0 18.7 73.6 -0.001 -0.010 0.013
C5 -22.4 -87.0 23.9 -0.031 0.018 0.048
C6 -103.9 -198.9 -40.4 -0.007 -0.016 -0.005
C7 -185.6 -146.0 -157.6 -0.007 0.058 0.059
C8 -103.9 -56.4 -245.9 -0.051 0.001 -0.050
C9 15.0 -6.6 -210.5 0.018 0.031 0.036
C10 78.6 -30.2 -76.2 0.070 -0.086 0.048
P11 156.1 127.3 -13.3 0.174 0.232 0.040
C12 307.3 126.5 -117.9 -0.013 -0.018 0.003
C13 229.1 63.4 142.5 3.393 3.837 1.909
H14 -336.7 103.7 267.4 0.030 0.013 -0.008
H15 -194.3 187.8 327.0 0.020 0.015 0.027
H16 -247.5 212.8 159.5 0.001 0.003 0.008
H17 -130.8 96.0 13.0 -0.001 0.009 -0.011
H18 29.6 -126.3 111.2 -0.006 -0.012 -0.017
H19 -34.7 -275.9 -75.2 0.007 -0.005 -0.008
H20 -168.6 -244.0 34.9 0.002 0.001 0.004
H21 -272.7 -91.0 -120.7 0.011 -0.008 -0.011
H22 -225.5 -228.8 -216.2 -0.004 -0.040 -0.036
H23 -144.2 -31.7 -343.4 0.024 -0.006 0.025
H24 68.9 55.5 -281.1 0.008 0.004 -0.020
H25 159.7 -103.3 -86.6 -0.007 -0.004 -0.011
H26 375.2 203.9 -82.2 -0.013 0.013 0.012
H27 282.2 149.9 -221.3 -0.012 -0.012 -0.011
H28 358.7 30.3 -114.5 -0.003 0.016 0.001
H29 151.2 46.1 216.7 0.184 0.219 0.149
H30 284.3 -29.3 126.3 0.229 0.168 0.118
H31 311.2 153.4 190.2 -3.977 -4.386 -2.279

C#CC[C@H](F)CC(=C)C

atom x y z Fx Fy Fz
C1 288.5 -168.8 22.7 -0.147 0.020 0.043
C2 173.6 -158.3 57.7 0.120 0.004 -0.036
C3 35.4 -141.2 101.3 -0.017 -0.025 -0.025
C4 8.2 1.4 146.7 0.016 -0.036 0.000
F5 -121.1 3.4 199.2 -0.018 0.007 0.004
C6 20.6 105.9 36.9 0.132 -0.020 -0.015
C7 -61.0 78.3 -86.6 -0.374 -0.080 -0.434
C8 -2.1 38.5 -199.7 -3.171 -1.053 -4.817
C9 -209.3 98.2 -77.3 -0.080 0.031 0.072
H10 389.4 -179.5 -8.3 0.034 -0.009 -0.010
H11 -32.4 -166.3 19.6 0.003 0.011 0.002
H12 14.2 -208.4 184.4 0.003 0.004 0.006
H13 75.3 27.2 228.7 0.001 0.018 -0.004
H14 -8.0 202.0 80.2 -0.009 -0.005 -0.029
H15 126.3 111.7 10.5 -0.004 0.010 0.010
H16 -71.2 14.9 -306.9 3.540 1.212 5.511
H17 105.0 24.6 -205.4 -0.085 -0.082 -0.279
H18 -232.2 199.9 -44.5 0.013 -0.014 -0.005
H19 -257.1 81.1 -173.5 0.041 0.001 0.018
H20 -253.4 31.2 -3.4 0.008 0.007 -0.012

COC(CO)(CC(C)(C)C)OC

atom x y z Fx Fy Fz
C1 80.1 320.4 75.9 0.028 -0.037 0.016
O2 77.8 181.4 105.7 -0.011 0.028 0.019
C3 22.2 97.6 4.5 0.059 0.185 0.117
C4 104.6 111.7 -122.8 3.186 6.402 6.936
O5 240.8 83.5 -99.3 0.161 0.052 0.152
C6 24.5 -40.5 70.0 0.030 -0.011 -0.034
C7 -10.7 -167.5 -10.2 -0.023 0.001 -0.018
C8 -42.4 -275.9 93.2 0.029 -0.010 0.012
C9 -132.8 -151.0 -100.9 0.045 0.007 0.018
C10 108.3 -216.6 -92.9 0.011 0.038 0.009
O11 -105.8 142.1 -32.8 0.002 -0.040 -0.018
C12 -202.3 147.7 70.9 -0.018 0.005 0.024
H13 -15.3 354.1 35.7 -0.020 0.005 -0.009
H14 100.0 371.0 169.9 0.005 -0.010 -0.007
H15 159.2 345.3 4.8 -0.020 -0.004 0.010
H16 73.0 50.8 -189.2 -3.432 -6.774 -7.267
H17 90.3 212.7 -161.8 0.035 0.130 0.141
H18 263.0 123.0 -14.4 0.019 -0.007 -0.053
H19 124.8 -53.4 111.2 -0.025 0.003 -0.009
H20 -41.9 -33.5 156.2 -0.011 0.009 0.027
H21 -130.8 -249.6 151.5 -0.017 0.007 0.010
H22 -61.4 -371.3 43.9 -0.003 -0.004 -0.002
H23 41.1 -289.3 162.1 -0.012 -0.006 -0.006
H24 -116.6 -77.5 -179.4 0.013 0.013 -0.014
H25 -155.6 -246.7 -148.0 0.002 0.001 -0.009
H26 -220.6 -120.2 -44.2 -0.023 0.003 0.006
H27 194.4 -235.4 -28.6 -0.014 0.012 -0.021
H28 82.2 -310.1 -142.8 -0.001 -0.014 -0.004
H29 139.6 -145.5 -168.9 -0.004 0.012 -0.009
H30 -241.0 48.8 95.6 0.006 0.000 -0.008
H31 -283.7 209.0 33.2 0.003 -0.004 0.001
H32 -161.0 193.2 161.0 0.001 0.005 -0.012

Nc1ccc(S)[nH]1

atom x y z Fx Fy Fz
N1 177.7 -90.8 -115.7 -1.335 -2.663 -3.676
C2 68.5 -21.7 -59.1 0.061 -0.052 -0.185
C3 15.5 103.7 -79.0 -0.014 0.039 -0.016
C4 -93.6 118.2 10.8 0.045 -0.030 0.003
C5 -103.9 1.3 82.7 0.032 0.004 -0.033
S6 -220.2 -48.3 202.8 0.002 -0.002 -0.003
N7 -4.3 -82.9 38.6 -0.053 -0.038 0.042
H8 148.0 -148.0 -206.2 1.371 2.770 4.058
H9 251.1 -26.6 -141.9 -0.070 -0.051 -0.208
H10 50.5 175.6 -151.1 -0.015 -0.003 0.005
H11 -158.3 203.3 21.9 -0.024 0.034 0.009
H12 -149.6 -15.3 311.9 -0.003 -0.001 0.011
H13 15.6 -173.8 76.2 0.005 -0.008 -0.010